**Conformers of CN(C)CN(C)C[C@](C#N)(CC(N)=O)c1nnsn1 (calculated, isolated molecules, atoms numbered as in the SMILES, hydrogens last, from a machine-learned potential, ±0.004 eV)**

conformer: shape | ΔE (eV)
- 1: C1-N2-C4-N5 167°; N2-C4-N5-C6 153°; C4-N5-C7-C8 63°; N5-C7-C8-C9 -78°; C7-C8-C11-C12 -172° | 0.000
- 2: C1-N2-C4-N5 164°; N2-C4-N5-C6 154°; C4-N5-C7-C8 93°; N5-C7-C8-C9 160°; C7-C8-C11-C12 46° | 0.018
- 3: C1-N2-C4-N5 70°; N2-C4-N5-C6 71°; C4-N5-C7-C8 103°; N5-C7-C8-C9 -65°; C7-C8-C11-C12 -171° | 0.032
- 4: C1-N2-C4-N5 167°; N2-C4-N5-C6 166°; C4-N5-C7-C8 153°; N5-C7-C8-C9 -48°; C7-C8-C11-C12 -172° | 0.037
- 5: C1-N2-C4-N5 76°; N2-C4-N5-C6 -163°; C4-N5-C7-C8 -135°; N5-C7-C8-C9 -178°; C7-C8-C11-C12 177° | 0.053